# Geometry of O=C1OC[C@@H](CO)[C@H]1CCO, C7H12O4 (calculated, isolated molecules, Å, at the energy minimum)

23
O=C1OC[C@@H](CO)[C@H]1CCO C7H12O4
O 1.0126 0.8801 2.7456
C 0.2057 0.3157 2.0671
O -1.0953 0.1990 2.4351
C -1.8176 -0.5257 1.4254
C -1.0050 -0.3683 0.1419
C -1.4011 0.9180 -0.5641
O -0.8063 0.9441 -1.8597
C 0.4155 -0.3678 0.7249
C 1.5702 0.2331 -0.0598
C 2.0952 -0.6974 -1.1401
O 1.0877 -1.1671 -2.0177
H -2.8158 -0.0980 1.3731
H -1.8892 -1.5706 1.7280
H -1.1643 -1.2030 -0.5374
H -2.4890 0.9456 -0.6608
H -1.0886 1.7895 0.0201
H -1.0793 1.7444 -2.3103
H 0.6672 -1.4073 0.9695
H 1.2726 1.1866 -0.4974
H 2.3764 0.4481 0.6438
H 2.5277 -1.5862 -0.6789
H 2.8919 -0.1946 -1.6963
H 0.5288 -0.4180 -2.2520

Rotational constants (GHz): 1.526, 0.915, 0.697